**Isomers, calculated (isolated molecules, 298.15 K, machine-learned potential, ±0.2 kcal/mol)**

**C14H30ClN2O2PSSi**

isomer	enthalpy above the lowest of these (kcal/mol)
CC[P@](CCl)[C@]12CNCO[C@@H]1NC[C@@H]([Si](C)(C)C)[C@H](SC)O2	2.0
CC[P@](CCl)[C@]12CNCO[C@H]1NC[C@@H]([Si](C)(C)C)[C@H](SC)O2	1.0
CC[P@](CCl)[C@]12CNCO[C@@H]1NC[C@H]([Si](C)(C)C)[C@@H](SC)O2	0.9
CC[P@](CCl)[C@]12CNCO[C@H]1NC[C@H]([Si](C)(C)C)[C@@H](SC)O2	0.0

**C10H19BrFN3O2**

isomer	enthalpy above the lowest of these (kcal/mol)
CO[C@H]1[C@@H]2N[C@H](F)OC[C@@H]2NC[C@@]1(Br)N(C)C	5.6
CO[C@H]1[C@H]2N[C@H](F)OC[C@H]2NC[C@@]1(Br)N(C)C	4.7
CO[C@H]1[C@@H]2N[C@H](F)OC[C@H]2NC[C@@]1(Br)N(C)C	2.2
CO[C@H]1[C@H]2N[C@@H](F)OC[C@@H]2NC[C@]1(Br)N(C)C	0.0

**C9H17ClOSi**

isomer	enthalpy above the lowest of these (kcal/mol)
C=C[C@H](Cl)OC/C=C\[Si](C)(C)C	1.6
C=C[C@H](Cl)OC/C=C/[Si](C)(C)C	0.0

**C10H16O**

isomer	enthalpy above the lowest of these (kcal/mol)
CC(=O)[C@H]1CC[C@@H](C2CC2)C1	0.1
CC(=O)[C@H]1CC[C@H](C2CC2)C1	0.0